A relaxed molecule: computed positions (bohr); atoms in the order of the SMILES, hydrogens last

O=C(O)[C@H]1CC[C@H]1c1ccco1:

Bonds of each atom but hydrogen, with their lengths:
O1: C2 2.277
C2: O1 2.277, O3 2.547, C4 2.829
O3: C2 2.547, H13 1.823
C4: C2 2.829, C5 2.912, C7 2.984, H14 2.052
C5: C4 2.912, C6 2.916, H15 2.054, H16 2.051
C6: C5 2.916, C7 2.915, H17 2.054, H18 2.055
C7: C4 2.984, C6 2.915, C8 2.789, H19 2.058
C8: C7 2.789, C9 2.568, O12 2.580
C9: C8 2.568, C10 2.706, H20 2.033
C10: C9 2.706, C11 2.559, H21 2.031
C11: C10 2.559, O12 2.570, H22 2.030
O12: C8 2.580, C11 2.570

Double bond: O1=C2
Aromatic bonds: C8:C9, C8:O12, C9:C10, C10:C11, C11:O12

Angles: O1–C2–O3 123°, O1–C2–C4 126°, O3–C2–C4 111°, C2–C4–C5 113°, C2–C4–C7 110°, C5–C4–C7 88°, C4–C5–C6 89°, C5–C6–C7 89°, C4–C7–C6 88°, C4–C7–C8 120°, C6–C7–C8 119°, C7–C8–C9 133°, C7–C8–O12 117°, C9–C8–O12 110°, C8–C9–C10 106°, C9–C10–C11 106°, C10–C11–O12 111°, C8–O12–C11 107°

22
O=C(O)[C@H]1CC[C@H]1c1ccco1
O -3.107 1.722 -3.029
C -3.312 0.662 -1.024
O -4.292 1.795 1.036
C -2.440 -1.966 -0.444
C -1.766 -3.501 -2.825
C 1.005 -2.635 -2.555
C 0.467 -1.954 0.228
C 1.628 0.342 1.304
C 2.506 2.524 0.272
C 3.287 4.087 2.338
C 2.819 2.738 4.461
O 1.807 0.449 3.876
H -4.654 3.514 0.547
H -3.668 -2.812 0.966
H -1.983 -5.514 -2.479
H -2.748 -2.971 -4.546
H 2.495 -4.007 -2.897
H 1.353 -0.946 -3.673
H 0.839 -3.554 1.468
H 2.571 2.969 -1.711
H 4.090 5.950 2.247
H 3.097 3.106 6.438